Effects of one substituent (computed, gas phase, 298.15 K, ±0.4 kcal/mol)

Bond dissociation enthalpy

substituent: molecule | product | bond dissociation enthalpy (kcal/mol)
benzyl: C=C(C)C(N)(O)CCc1ccccc1 | C=C(C)C([NH])(O)CCc1ccccc1 + [H] | 102.0
phenyl: C=C(C)C(N)(O)Cc1ccccc1 | C=C(C)C([NH])(O)Cc1ccccc1 + [H] | 102.5
H: C=C(C)C(C)(N)O | C=C(C)C(C)([NH])O + [H] | 102.6
dimethylphosphino: C=C(C)C(N)(O)CP(C)C | C=C(C)C([NH])(O)CP(C)C + [H] | 102.7
acetyl: C=C(C)C(N)(O)CC(C)=O | C=C(C)C([NH])(O)CC(C)=O + [H] | 102.9
4-cyanophenyl: C=C(C)C(N)(O)Cc1ccc(C#N)cc1 | C=C(C)C([NH])(O)Cc1ccc(C#N)cc1 + [H] | 103.0
methoxy: C=C(C)C(N)(O)COC | C=C(C)C([NH])(O)COC + [H] | 103.9
cyano: C=C(C)C(N)(O)CC#N | C=C(C)C([NH])(O)CC#N + [H] | 104.0

Deprotonation enthalpy

substituent: molecule | product | deprotonation enthalpy (kcal/mol)
cyanomethyl: N#CCCOC(=O)CCF | N#CCCOC(=O)[CH-]CF | 349.2
2-oxopropyl: CC(=O)CCOC(=O)CCF | CC(=O)CCOC(=O)[CH-]CF | 354.1
silyl: O=C(CCF)OC[SiH3] | O=C([CH-]CF)OC[SiH3] | 356.5
aminomethyl: NCCOC(=O)CCF | NCCOC(=O)[CH-]CF | 357.3
vinyl: C=CCOC(=O)CCF | C=CCOC(=O)[CH-]CF | 358.4
H: COC(=O)CCF | COC(=O)[CH-]CF | 360.2

Proton affinity

substituent: molecule | product | proton affinity (kcal/mol)
bromo: NC(F)C(=O)OCBr | [NH3+]C(F)C(=O)OCBr | 198.8
methyl: CCOC(=O)C(N)F | CCOC(=O)C([NH3+])F | 204.0
methoxy: COCOC(=O)C(N)F | COCOC(=O)C([NH3+])F | 204.0
vinyl: C=CCOC(=O)C(N)F | C=CCOC(=O)C([NH3+])F | 204.3
isopropyl: CC(C)COC(=O)C(N)F | CC(C)COC(=O)C([NH3+])F | 204.7
cyclopropyl: NC(F)C(=O)OCC1CC1 | [NH3+]C(F)C(=O)OCC1CC1 | 205.2
methylsulfonyl: CS(=O)(=O)COC(=O)C(N)F | CS(=O)(=O)COC(=O)C([NH3+])F | 206.9
carboxy: NC(F)C(=O)OCC(=O)O | [NH3+]C(F)C(=O)OCC(=O)O | 207.5
methoxycarbonyl: COC(=O)COC(=O)C(N)F | COC(=O)COC(=O)C([NH3+])F | 210.5
acetamido: CC(=O)NCOC(=O)C(N)F | CC(=O)NCOC(=O)C([NH3+])F | 213.0
aminomethyl: NCCOC(=O)C(N)F | NCCOC(=O)C([NH3+])F | 213.2
carbamoyl: NC(=O)COC(=O)C(N)F | NC(=O)COC(=O)C([NH3+])F | 214.0